Computed positions (Å) and forces (eV/Å, ±0.009), distorted molecules. Atoms in the order of the SMILES, hydrogens last

**NC[C@H]1C[C@@H]1/C=C\CCl**

Energy above the relaxed shape: 7.459 eV

21
positions, forces
N -0.623 1.514 -2.293 2.027 -4.812 -12.288
C 0.607 0.332 -2.298 -1.303 4.303 3.559
C 0.478 -0.685 -1.228 -5.992 -2.403 -2.855
C 1.456 -1.370 -0.468 6.159 6.428 -3.789
C 0.519 -0.488 0.215 1.379 1.242 0.246
C -0.312 -1.021 1.190 -5.050 0.962 5.379
C -1.067 -0.396 2.366 6.456 -7.852 -12.010
C -0.683 0.797 2.541 4.846 11.898 1.271
Cl -1.814 1.965 1.664 -0.332 0.540 -0.298
H -1.594 1.036 -2.837 3.769 1.549 1.843
H -0.920 1.564 -1.479 -3.149 0.488 10.072
H 0.786 -0.068 -3.225 -0.108 -0.773 -2.255
H 1.462 0.962 -2.003 -0.107 -0.036 -0.437
H -0.380 -1.374 -1.473 0.607 0.642 0.108
H 1.480 -2.315 -0.360 0.199 -6.481 0.603
H 2.561 -0.805 -1.060 -2.599 -1.933 2.919
H 1.077 0.325 0.389 1.163 3.605 1.338
H -0.513 -2.011 0.997 -0.725 -2.361 -0.118
H -1.602 -0.883 2.961 -4.457 -4.257 4.455
H 0.423 1.260 2.213 -2.913 -1.776 0.759
H -0.843 1.068 3.541 0.130 1.029 1.499

**O=C(Cc1ccccc1)CC(F)(F)F**

Energy above the relaxed shape: 3.922 eV

23
positions, forces
O 2.087 1.915 1.185 -3.570 -1.946 -0.407
C 0.952 1.347 1.016 4.052 3.315 -0.592
C 0.726 -0.039 1.421 2.126 -2.490 -0.983
C 0.221 -1.044 0.284 16.205 5.085 1.222
C -0.889 -1.336 -0.095 -11.577 -3.042 -0.759
C -1.125 -2.123 -1.254 -1.842 0.586 1.873
C -0.043 -2.391 -1.954 -1.374 -5.034 -7.692
C 1.279 -2.075 -1.849 -2.034 3.470 5.675
C 1.449 -1.267 -0.680 -0.409 -1.366 -0.867
C -0.121 2.173 0.336 -1.289 0.021 -1.764
C -1.306 2.575 1.176 0.714 -0.102 0.626
F -2.092 1.531 1.563 0.666 0.932 -0.109
F -0.758 3.146 2.290 -1.491 -0.009 -0.422
F -2.106 3.440 0.512 0.673 -0.511 0.936
H 1.681 -0.354 2.014 -1.730 0.169 -1.431
H -0.029 0.016 2.086 -2.695 0.018 2.637
H -1.696 -1.136 0.658 0.201 -0.084 -1.111
H -2.116 -2.557 -1.475 0.808 0.552 0.033
H -0.308 -3.090 -3.033 0.745 1.895 3.154
H 1.961 -2.316 -2.550 2.233 -0.610 -1.885
H 2.496 -0.895 -0.598 -1.133 0.120 1.016
H -0.610 1.592 -0.476 0.606 0.106 0.177
H 0.243 3.129 -0.124 0.117 -1.073 0.674